Calculated isomers (gas phase, 298.15 K, machine-learned potential, ±0.016 eV)

C11H15NO:

{"isomer": "NC[C@H]1C[C@@H](c2ccccc2)CO1", "delta_h_relative_to_the_lowest_isomer_listed_ev": 0.000}
{"isomer": "NC[C@H]1C[C@H](c2ccccc2)CO1", "delta_h_relative_to_the_lowest_isomer_listed_ev": 0.024}

C6H8Cl2S:

{"isomer": "C=C[C@H](CCl)S/C=C\\Cl", "delta_h_relative_to_the_lowest_isomer_listed_ev": 0.000}
{"isomer": "C=C[C@H](Cl)S/C=C\\CCl", "delta_h_relative_to_the_lowest_isomer_listed_ev": 0.053}

C5H4BrNO:

{"isomer": "Oc1cccc(Br)n1", "delta_h_relative_to_the_lowest_isomer_listed_ev": 0.000}
{"isomer": "Oc1ccc(Br)cn1", "delta_h_relative_to_the_lowest_isomer_listed_ev": 0.083}
{"isomer": "Oc1cccnc1Br", "delta_h_relative_to_the_lowest_isomer_listed_ev": 0.291}
{"isomer": "Oc1ccncc1Br", "delta_h_relative_to_the_lowest_isomer_listed_ev": 0.297}
{"isomer": "Oc1cnccc1Br", "delta_h_relative_to_the_lowest_isomer_listed_ev": 0.403}
{"isomer": "Oc1cncc(Br)c1", "delta_h_relative_to_the_lowest_isomer_listed_ev": 0.479}
{"isomer": "O=Cc1ccc(Br)[nH]1", "delta_h_relative_to_the_lowest_isomer_listed_ev": 0.568}
{"isomer": "C=Cc1cc(Br)on1", "delta_h_relative_to_the_lowest_isomer_listed_ev": 2.383}